## Computed heats of reaction (isolated molecules, 298.15 K, ±0.4 to 1 kcal/mol)

reaction: ΔH (kcal/mol)
CS(=O)(=O)C=CCCc1ccccc1 + Cl = CS(=O)(=O)CC(Cl)CCc1ccccc1: -15.1
CS(=O)(=O)C=CCCc1ccccc1 + Br = CS(=O)(=O)C(Br)CCCc1ccccc1: -13.9
CS(=O)(=O)C=CCCc1ccccc1 + C = CCC=CS(C)(=O)=O + Cc1ccccc1: 3.9
CS(=O)(=O)C=CCCc1ccccc1 + ClCl = O=S(=O)(C=CCCc1ccccc1)CCl + Cl: -22.5
CC(=O)Nc1cccc2ccc(C3CC3)cc12 + O[N+](=O)[O-] = CC(=O)Nc1cc([N+](=O)[O-])cc2ccc(C3CC3)cc12 + O: -30.5
CC(=O)Nc1cccc2ccc(C3CC3)cc12 + [H][H] = CC(=O)Nc1cccc2ccc(C(C)C)cc12: -36.6
CC(=O)Nc1cccc2ccc(C3CC3)cc12 + [H][H] = CCCc1ccc2cccc(NC(C)=O)c2c1: -35.8
CC(=O)Nc1cccc2ccc(C3CC3)cc12 + ClCl = CC(=O)Nc1cccc2c(Cl)cc(C3CC3)cc12 + Cl: -29.1
CC#CCC(Br)CC + ClCl = CC#CCC(Br)CCCl + Cl: -28.8
CC#CCC(Br)CC = CC#CC=CCC + Br: 15.3
CC#CCC(Br)CC + [H][H] = CC=CCC(Br)CC: -38.1
CC#CCC(Br)CC = CC#CCC=CC + Br: 17.9
O=C(O)C1CCC(O)CC1 + ClCl = O=C(O)C1CCC(O)C(Cl)C1 + Cl: -32.4
O=C(O)C1CCC(O)CC1 = OC1CCCCC1 + O=C=O: -5.4
O=C(O)C1CCC(O)CC1 + CO = COC(=O)C1CCC(O)CC1 + O: -4.9
O=C(O)C1CCC(O)CC1 = O=C1CCC(C(=O)O)CC1 + [H][H]: 15.5
Nc1ccc2ccccc2c1 + ClCl = Nc1ccc2ccc(Cl)cc2c1 + Cl: -29.9
Nc1ccc2ccccc2c1 + O[N+](=O)[O-] = Nc1cc2ccccc2cc1[N+](=O)[O-] + O: -30.5
Nc1ccc2ccccc2c1 + O[N+](=O)[O-] = Nc1cc([N+](=O)[O-])c2ccccc2c1 + O: -27.1
Nc1ccc2ccccc2c1 + ClCl = Nc1cc2ccccc2cc1Cl + Cl: -30.2
COOCO = COOC=O + [H][H]: 8.9
COOCO + ClCl = OCOOCCl + Cl: -30.3
COOCO + [H][H] = CO + OCO: -68.2
COOCO + ClCl = COOC(O)Cl + Cl: -32.6
CO[SiH2]CF + ClCl = CO[SiH2]C(F)Cl + Cl: -30.5
CO[SiH2]CF + ClCl = FC[SiH2]OCCl + Cl: -31.3
C#CC1CSC2CCCCC12 + ClCl = C#CC1C(Cl)SC2CCCCC21 + Cl: -28.2
C#CC1CSC2CCCCC12 + OO = C#CC1CS(=O)C2CCCCC12 + O: -51.5
C#CC1CSC2CCCCC12 + [H][H] = C=CC1CSC2CCCCC12: -40.7
C#CC1CSC2CCCCC12 + C = C#C + CC1CSC2CCCCC12: 6.6